## Bond strengths (computed, gas phase, 298.15 K, some bonds left out, ±0.5 kcal/mol)

### CSc1cccc(NCCO)c1

bond: radicals formed; bond dissociation enthalpy (kcal/mol)
C-H: CSc1cc[c]c(NCCO)c1 + hydrogen atom ([H]); 113.8
C-H: CSc1[c]ccc(NCCO)c1 + hydrogen atom ([H]); 113.2
C-H: CSc1[c]c(NCCO)ccc1 + hydrogen atom ([H]); 112.1
C-H: CSc1c[c]cc(NCCO)c1 + hydrogen atom ([H]); 112.1
O-H: CSc1cccc(NCC[O])c1 + hydrogen atom ([H]); 105.5
C-N: CSc1c[c]ccc1 + [NH]CCO; 99.8
C-O: [CH2]CNc1cccc(SC)c1 + hydroxyl radical ([OH]); 95.4
C-H: [CH2]Sc1cccc(NCCO)c1 + hydrogen atom ([H]); 94.0
C-H: CSc1cccc(NC[CH]O)c1 + hydrogen atom ([H]); 93.9
C-H: CSc1cccc(N[CH]CO)c1 + hydrogen atom ([H]); 90.0
N-H: CSc1cccc([N]CCO)c1 + hydrogen atom ([H]); 87.0
C-S: C[S] + OCCNc1c[c]ccc1; 86.3
C-C: [CH2]Nc1cccc(SC)c1 + [CH2]O; 78.9
C-N: CSc1cccc([NH])c1 + [CH2]CO; 74.2
C-S: methyl radical ([CH3]) + OCCNc1cccc([S])c1; 66.6

### C=CC(O)C(=O)O

O-H: C=CC(O)C([O])=O + hydrogen atom ([H]); 112.4
C-H: [CH]=CC(O)C(=O)O + hydrogen atom ([H]); 112.1
C-H: C=[C]C(O)C(=O)O + hydrogen atom ([H]); 110.6
O-H: C=CC([O])C(=O)O + hydrogen atom ([H]); 109.3
C-C: vinyl radical ([CH]=C) + O=C(O)[CH]O; 85.3
C-O: C=C[CH]C(=O)O + hydroxyl radical ([OH]); 76.8
C-H: C=C[C](O)C(=O)O + hydrogen atom ([H]); 74.5
C-C: C=C[CH]O + O=[C]O; 73.3

### C[Si](C)(C)c1cc(=O)[nH]c(=O)[nH]1

N-H: C[Si](C)(C)C1=CC(=O)[N]C(=O)N1 + hydrogen atom ([H]); 121.8
C-H: C[Si](C)(C)c1[c]c(=O)[nH]c(=O)[nH]1 + hydrogen atom ([H]); 117.6
C-Si: C[Si](C)C + O=c1c[c][nH]c(=O)[nH]1; 105.8
N-H: C[Si](C)(C)C1=CC(=O)NC(=O)[N]1 + hydrogen atom ([H]); 102.2
C-H: [CH2][Si](C)(C)c1cc(=O)[nH]c(=O)[nH]1 + hydrogen atom ([H]); 101.4
C-Si: methyl radical ([CH3]) + C[Si](C)c1cc(=O)[nH]c(=O)[nH]1; 94.4

### CSc1cccc(C(=O)OCC(=O)O)c1

C-H: CSc1cc[c]c(C(=O)OCC(=O)O)c1 + hydrogen atom ([H]); 114.4
C-H: CSc1[c]ccc(C(=O)OCC(=O)O)c1 + hydrogen atom ([H]); 113.4
C-H: CSc1[c]c(C(=O)OCC(=O)O)ccc1 + hydrogen atom ([H]); 113.3
C-H: CSc1c[c]cc(C(=O)OCC(=O)O)c1 + hydrogen atom ([H]); 112.9
O-H: CSc1cccc(C(=O)OCC([O])=O)c1 + hydrogen atom ([H]); 111.2
C-C: CSc1c[c]ccc1 + O=[C]OCC(=O)O; 109.3
C-O: CSc1cccc(C(=O)OC[C]=O)c1 + hydroxyl radical ([OH]); 109.1
C-O: CSc1cccc([C]=O)c1 + [O]CC(=O)O; 101.1
C-H: [CH2]Sc1cccc(C(=O)OCC(=O)O)c1 + hydrogen atom ([H]); 94.5
C-H: CSc1cccc(C(=O)O[CH]C(=O)O)c1 + hydrogen atom ([H]); 91.8
C-C: [CH2]OC(=O)c1cccc(SC)c1 + O=[C]O; 89.3
C-S: C[S] + O=C(O)COC(=O)c1c[c]ccc1; 86.9
C-O: CSc1cccc(C([O])=O)c1 + [CH2]C(=O)O; 82.7
C-S: methyl radical ([CH3]) + O=C(O)COC(=O)c1cccc([S])c1; 68.4